Conformers, calculated (gas phase, atoms numbered as in the SMILES, hydrogens last, from a machine-learned potential, ±0.1 kcal/mol)

CC(C)/N=C\C=C\CN

conformer: shape | energy above the lowest (kcal/mol)
- 1: C1-C2-N4-C5 -150°; N4-C5-C6-C7 180°; C6-C7-C8-N9 -1°; C7-C8-N9-H22 -59° | 0.00
- 2: C1-C2-N4-C5 -89°; N4-C5-C6-C7 -180°; C6-C7-C8-N9 -125°; C7-C8-N9-H22 -174° | 0.25
- 3: C1-C2-N4-C5 89°; N4-C5-C6-C7 180°; C6-C7-C8-N9 -117°; C7-C8-N9-H22 -65° | 0.32
- 4: C1-C2-N4-C5 -151°; N4-C5-C6-C7 -179°; C6-C7-C8-N9 -124°; C7-C8-N9-H22 -62° | 1.75
- 5: C1-C2-N4-C5 -90°; N4-C5-C6-C7 180°; C6-C7-C8-N9 -123°; C7-C8-N9-H22 -61° | 1.79

CC(C)/N=C/C=C/Cc1ccccc1

- 1: C1-C2-N4-C5 122°; N4-C5-C6-C7 -179°; C6-C7-C8-C9 122°; C7-C8-C9-C10 127° | 0.00
- 2: C1-C2-N4-C5 122°; N4-C5-C6-C7 -180°; C6-C7-C8-C9 123°; C7-C8-C9-C10 -73° | 0.03
- 3: C1-C2-N4-C5 120°; N4-C5-C6-C7 -180°; C6-C7-C8-C9 1°; C7-C8-C9-C10 -87° | 0.04
- 4: C1-C2-N4-C5 -118°; N4-C5-C6-C7 -180°; C6-C7-C8-C9 -118°; C7-C8-C9-C10 -100° | 0.05

CC(C)/N=C/C=C\Cc1ccccc1

- 1: C1-C2-N4-C5 -118°; N4-C5-C6-C7 180°; C6-C7-C8-C9 -111°; C7-C8-C9-C10 56° | 0.00
- 2: C1-C2-N4-C5 -120°; N4-C5-C6-C7 -179°; C6-C7-C8-C9 108°; C7-C8-C9-C10 130° | 0.02
- 3: C1-C2-N4-C5 -116°; N4-C5-C6-C7 -177°; C6-C7-C8-C9 111°; C7-C8-C9-C10 120° | 0.03
- 4: C1-C2-N4-C5 -119°; N4-C5-C6-C7 180°; C6-C7-C8-C9 -113°; C7-C8-C9-C10 -114° | 0.04
- 5: C1-C2-N4-C5 -120°; N4-C5-C6-C7 179°; C6-C7-C8-C9 -109°; C7-C8-C9-C10 -116° | 0.06